**Bonds broken and formed (computed, gas phase, 298.15 K, bond dissociation enthalpies in kcal/mol, from a machine-learned potential, ±0.5 kcal/mol)**

CC(=O)c1nccc(Cl)n1 + hydrogen ([H][H]) -> Clc1ccncn1 + acetaldehyde (CC=O)
Broken: C-C in CC(=O)c1nccc(Cl)n1 91.2, H-H in hydrogen ([H][H]) 104.1
Formed: C-H in Clc1ccncn1 109.5, C-H in acetaldehyde (CC=O) 89.1
ΔH = 195.3 - 198.6 = -3.3 kcal/mol